## Vibrations, calculated (isolated molecules, harmonic)

### C[C@@H](c1nnn[nH]1)[C@@]12CCN[C@@H]1[C@@H]2N(O)CNC1CCCCC1, C15H27N7O

Frequencies (harmonic, cm-1): 20, 38, 41, 54, 71, 85, 91, 105, 112, 146, 171, 184, 192, 211, 227, 235, 272, 284, 293, 318, 336, 348, 351, 403, 408, 418, 445, 473, 498, 513, 571, 595, 602, 643, 654, 693, 702, 720, 765, 776, 795, 799, 830, 832, 848, 861, 896, 904, 906, 917, 932, 941, 957, 968, 981, 1005, 1010, 1032, 1036, 1040, 1053, 1062, 1070, 1079, 1088, 1091, 1103, 1104, 1114, 1120, 1130, 1137, 1172, 1185, 1190, 1203, 1216, 1228, 1251, 1262, 1271, 1275, 1291, 1294, 1295, 1299, 1312, 1324, 1338, 1343, 1350, 1361, 1371, 1374, 1381, 1385, 1388, 1389, 1403, 1407, 1417, 1422, 1453, 1455, 1465, 1481, 1487, 1489, 1493, 1496, 1500, 1502, 1509, 1511, 1517, 1519, 1597, 3004, 3011, 3014, 3016, 3017, 3022, 3024, 3027, 3035, 3051, 3061, 3064, 3065, 3078, 3079, 3081, 3083, 3087, 3092, 3113, 3129, 3144, 3152, 3469, 3521, 3571, 3804
Zero-point energy: 11.927 eV
Entropy at 298.15 K (vibrations below 60 cm^-1 counted as 60): 637.7 J/(mol K)
Rotational constants (GHz): 0.596, 0.126, 0.117

### Cc1ccc([C@H]2CC[C@@H](C)CC2)cc1, C14H20

Frequencies (harmonic, cm-1): 15, 34, 61, 73, 170, 184, 199, 239, 240, 300, 361, 363, 374, 388, 414, 460, 472, 538, 545, 630, 651, 733, 772, 780, 795, 825, 829, 850, 891, 899, 949, 960, 972, 982, 992, 1008, 1010, 1030, 1040, 1064, 1077, 1099, 1108, 1127, 1164, 1199, 1203, 1214, 1227, 1242, 1261, 1294, 1308, 1330, 1335, 1350, 1358, 1374, 1382, 1383, 1387, 1406, 1417, 1418, 1446, 1483, 1488, 1490, 1497, 1502, 1506, 1511, 1515, 1555, 1621, 1666, 3001, 3013, 3016, 3030, 3031, 3032, 3038, 3038, 3063, 3065, 3076, 3079, 3104, 3105, 3113, 3126, 3162, 3163, 3179, 3181
Zero-point energy: 8.347 eV
Entropy at 298.15 K (vibrations below 60 cm^-1 counted as 60): 481.2 J/(mol K)
Rotational constants (GHz): 1.954, 0.313, 0.303

### Cc1ccc([C@H]2CC[C@H](C)CC2)cc1, C14H20

Frequencies (harmonic, cm-1): 23, 35, 60, 69, 170, 180, 222, 241, 243, 280, 300, 355, 370, 414, 425, 460, 463, 504, 542, 590, 651, 733, 769, 794, 797, 828, 840, 851, 899, 903, 935, 961, 975, 982, 987, 1008, 1028, 1040, 1047, 1065, 1079, 1107, 1126, 1128, 1168, 1195, 1203, 1229, 1243, 1252, 1266, 1287, 1310, 1328, 1334, 1339, 1341, 1358, 1375, 1387, 1400, 1407, 1413, 1417, 1447, 1483, 1488, 1493, 1497, 1501, 1503, 1505, 1506, 1555, 1621, 1666, 2993, 3004, 3004, 3011, 3020, 3025, 3025, 3038, 3061, 3064, 3073, 3077, 3098, 3104, 3106, 3126, 3162, 3164, 3179, 3182
Zero-point energy: 8.338 eV
Entropy at 298.15 K (vibrations below 60 cm^-1 counted as 60): 482.9 J/(mol K)
Rotational constants (GHz): 2.382, 0.281, 0.281